# Conformers of c1ccc(O[C@H]2O[C@H]2c2ccncc2)cc1 (computed, gas phase, atoms numbered as in the SMILES, hydrogens last, ±0.4 kJ/mol)

| conformer | shape | energy above the lowest (kJ/mol) |
| --- | --- | --- |
| 1 | C3-C4-O5-C6 163°; C4-O5-C6-O7 84°; O7-C8-C9-C10 12° | 0.0 |
| 2 | C3-C4-O5-C6 7°; C4-O5-C6-O7 -157°; O7-C8-C9-C10 -166° | 4.6 |
| 3 | C3-C4-O5-C6 -179°; C4-O5-C6-O7 -155°; O7-C8-C9-C10 15° | 4.7 |